Calculated tautomeric equilibria (isolated molecules, 298.15 K, ±1.6 kJ/mol):

tautomer A	tautomer B	ΔH (A to B) (kJ/mol)	ΔG (A to B) (kJ/mol)
Sc1nnsn1	S=c1nns[nH]1	68.8	68.4
c1[nH]nc2c1CCC2	c1n[nH]c2c1CCC2	5.6	5.3
c1[nH]nc2c1CCS2	c1n[nH]c2c1CCS2	7.5	7.2
c1cc2c(cn1)CCN2	C1=CC2=NCCC2=CN1	53.3	49.3
c1cc2c(cn1)OCN2	C1=CC2=NCOC2=CN1	20.3	19.6
c1cc2c(nn1)CCN2	C1=CC2=NCCC2=NN1	21.4	18.0